Isomers of C8H11ClN4S, computed (isolated molecules, 298.15 K, ±0.2 kcal/mol)

isomer	relative enthalpy (kcal/mol)
CCN/C(=C/SC)c1nnncc1Cl	0.0
CCN/C(=C\SC)c1nnncc1Cl	0.5